## Computed electron affinities of radicals (gas phase, 298.15 K, ±0.5 kcal/mol)

| radical | anion | electron affinity (kcal/mol) |
| --- | --- | --- |
| O=C[C]1CC(C(=O)O)C1 | O=C[C-]1CC(C(=O)O)C1 | 41.5 |
| O=CC1C[C](C(=O)O)C1 | O=CC1C[C-](C(=O)O)C1 | 44.1 |
| CC(=O)[CH]OC(=O)C(O)C=O | CC(=O)[CH-]OC(=O)C(O)C=O | 60.7 |
| CC(=O)COC(=O)[C](O)C=O | CC(=O)COC(=O)[C-](O)C=O | 60.9 |
| [CH2]C(=O)COC(=O)C(O)C=O | [CH2-]C(=O)COC(=O)C(O)C=O | 65.6 |
| CC(=O)COC(=O)C([O])C=O | CC(=O)COC(=O)C([O-])C=O | 72.0 |
| [O]C(=O)C1CC(C=O)C1 | O=CC1CC(C(=O)[O-])C1 | 84.8 |
| [C]#CCOP(=O)(O)OP(=O)(O)O | [C-]#CCOP(=O)(O)OP(=O)(O)O | 103.6 |
| C#CCOP(=O)(O)OP([O])(=O)O | C#CCOP(=O)(O)OP(=O)([O-])O | 124.8 |
| C#CCOP([O])(=O)OP(=O)(O)O | C#CCOP(=O)([O-])OP(=O)(O)O | 129.2 |